Computed acidities of NCCCCCO (isolated molecules, 298.15 K, ±0.4 kcal/mol)

ion formed	atom	deprotonation enthalpy (kcal/mol)
NCCCCC[O-]	O	375.5